Calculated conformers (gas phase, atoms numbered as in the SMILES, hydrogens last, from a machine-learned potential, ±0.4 kJ/mol)

**CO[C@@](N)(C#N)CC#N**

conformer,shape,ΔE (kJ/mol)
1,C1-O2-C3-N4 -178°; O2-C3-N4-H13 -61°; O2-C3-C7-C8 59°,0.0
2,C1-O2-C3-N4 -59°; O2-C3-N4-H13 -72°; O2-C3-C7-C8 69°,1.0
3,C1-O2-C3-N4 -62°; O2-C3-N4-H13 170°; O2-C3-C7-C8 175°,1.9
4,C1-O2-C3-N4 -65°; O2-C3-N4-H13 -48°; O2-C3-C7-C8 -56°,3.7
5,C1-O2-C3-N4 -172°; O2-C3-N4-H13 -58°; O2-C3-C7-C8 179°,9.9

**CO[C@@](N)(C#N)CC(C)C**

conformer,shape,ΔE (kJ/mol)
1,C1-O2-C3-N4 -62°; O2-C3-N4-H14 -58°; O2-C3-C7-C8 169°; C3-C7-C8-C9 -177°,0.0
2,C1-O2-C3-N4 -59°; O2-C3-N4-H14 -55°; O2-C3-C7-C8 77°; C3-C7-C8-C9 -63°,1.8
3,C1-O2-C3-N4 -172°; O2-C3-N4-H14 -66°; O2-C3-C7-C8 -173°; C3-C7-C8-C9 -75°,3.2
4,C1-O2-C3-N4 -62°; O2-C3-N4-H14 -75°; O2-C3-C7-C8 -71°; C3-C7-C8-C9 -171°,3.6
5,C1-O2-C3-N4 -62°; O2-C3-N4-H14 165°; O2-C3-C7-C8 167°; C3-C7-C8-C9 -174°,5.0

**CO[C@@](N)(C#N)CS**

conformer,shape,ΔE (kJ/mol)
1,C1-O2-C3-N4 -58°; O2-C3-N4-H12 -81°; O2-C3-C7-S8 68°; C3-C7-S8-H16 -64°,0.0
2,C1-O2-C3-N4 -57°; O2-C3-N4-H12 -158°; O2-C3-C7-S8 -180°; C3-C7-S8-H16 66°,1.7
3,C1-O2-C3-N4 -64°; O2-C3-N4-H12 71°; O2-C3-C7-S8 -59°; C3-C7-S8-H16 60°,5.1
4,C1-O2-C3-N4 -180°; O2-C3-N4-H12 59°; O2-C3-C7-S8 62°; C3-C7-S8-H16 88°,6.0
5,C1-O2-C3-N4 -173°; O2-C3-N4-H12 -177°; O2-C3-C7-S8 176°; C3-C7-S8-H16 70°,7.7

**CO[C@@](N)(C#N)C[N+](=O)[O-]**

conformer,shape,ΔE (kJ/mol)
1,C1-O2-C3-N4 -58°; O2-C3-N4-H14 -59°; O2-C3-C7-N8 54°; C3-C7-N8-O9 52°; hydrogen bond N4-H···O9 2.16 Å,0.0
2,C1-O2-C3-N4 -173°; O2-C3-N4-H14 -67°; O2-C3-C7-N8 48°; C3-C7-N8-O9 66°; hydrogen bond N4-H···O9 2.19 Å,1.1
3,C1-O2-C3-N4 -56°; O2-C3-N4-H14 86°; O2-C3-C7-N8 -168°; C3-C7-N8-O9 -59°; hydrogen bond N4-H···O9 2.11 Å,6.7
4,C1-O2-C3-N4 58°; O2-C3-N4-H14 70°; O2-C3-C7-N8 -164°; C3-C7-N8-O9 126°; hydrogen bond N4-H···O10 2.14 Å,13.1

**CO[C@@](N)(C#N)Cc1ccc(F)cc1**

conformer,shape,ΔE (kJ/mol)
1,C1-O2-C3-N4 -59°; O2-C3-N4-H18 -57°; O2-C3-C7-C8 69°; C3-C7-C8-C9 96°,0.0
2,C1-O2-C3-N4 -64°; O2-C3-N4-H18 -54°; O2-C3-C7-C8 -59°; C3-C7-C8-C9 85°,4.0
3,C1-O2-C3-N4 -170°; O2-C3-N4-H18 -63°; O2-C3-C7-C8 65°; C3-C7-C8-C9 97°,4.1
4,C1-O2-C3-N4 -57°; O2-C3-N4-H18 -161°; O2-C3-C7-C8 178°; C3-C7-C8-C9 83°,4.3
5,C1-O2-C3-N4 -58°; O2-C3-N4-H18 157°; O2-C3-C7-C8 71°; C3-C7-C8-C9 103°,5.1

**CO[C@@](N)(C#N)Cc1ccncc1**

conformer,shape,ΔE (kJ/mol)
1,C1-O2-C3-N4 -59°; O2-C3-N4-H17 -56°; O2-C3-C7-C8 68°; C3-C7-C8-C9 96°,0.0
2,C1-O2-C3-N4 -64°; O2-C3-N4-H17 68°; O2-C3-C7-C8 -58°; C3-C7-C8-C9 86°,3.7
3,C1-O2-C3-N4 -170°; O2-C3-N4-H17 -62°; O2-C3-C7-C8 65°; C3-C7-C8-C9 97°,4.3
4,C1-O2-C3-N4 -61°; O2-C3-N4-H17 71°; O2-C3-C7-C8 -172°; C3-C7-C8-C9 -89°,5.7
5,C1-O2-C3-N4 -178°; O2-C3-N4-H17 57°; O2-C3-C7-C8 172°; C3-C7-C8-C9 -94°,9.0